Conformers, calculated (gas phase, atoms numbered as in the SMILES, hydrogens last, ±0.1 kcal/mol)

**CO[C@H]1CCC[C@]2(C[C@H](O)/C=N/O)CCS[C@@H]2C1**

conformer	shape	energy above the lowest (kcal/mol)
1	C1-O2-C3-C4 169°; C6-C7-C8-C9 54°; C7-C8-C9-O10 -76°; C8-C9-O10-H32 -126°; C8-C9-C11-N12 122°; hydrogen bond O10-H···N12 2.03 Å	0.00
2	C1-O2-C3-C4 78°; C6-C7-C8-C9 -68°; C7-C8-C9-O10 -80°; C8-C9-O10-H32 180°; C8-C9-C11-N12 -126°	0.37
3	C1-O2-C3-C4 73°; C6-C7-C8-C9 -77°; C7-C8-C9-O10 -174°; C8-C9-O10-H32 177°; C8-C9-C11-N12 -128°	0.90
4	C1-O2-C3-C4 68°; C6-C7-C8-C9 52°; C7-C8-C9-O10 -170°; C8-C9-O10-H32 -178°; C8-C9-C11-N12 -137°	1.25
5	C1-O2-C3-C4 81°; C6-C7-C8-C9 175°; C7-C8-C9-O10 -82°; C8-C9-O10-H32 179°; C8-C9-C11-N12 -126°	3.96

**CO[C@H]1CCC[C@]2(C[C@H](O)/C=N\O)CCS[C@@H]2C1**

conformer	shape	energy above the lowest (kcal/mol)
1	C1-O2-C3-C4 170°; C6-C7-C8-C9 -70°; C7-C8-C9-O10 -87°; C8-C9-O10-H32 172°; C8-C9-C11-N12 -81°	0.00
2	C1-O2-C3-C4 75°; C6-C7-C8-C9 54°; C7-C8-C9-O10 -80°; C8-C9-O10-H32 -179°; C8-C9-C11-N12 -179°; hydrogen bond O10-H···O13 2.07 Å	1.41
3	C1-O2-C3-C4 71°; C6-C7-C8-C9 55°; C7-C8-C9-O10 -76°; C8-C9-O10-H32 -75°; C8-C9-C11-N12 78°; hydrogen bond O10-H···O13 1.95 Å	2.38
4	C1-O2-C3-C4 79°; C6-C7-C8-C9 53°; C7-C8-C9-O10 -165°; C8-C9-O10-H32 -73°; C8-C9-C11-N12 74°; hydrogen bond O10-H···O13 1.96 Å	2.68

**CO[C@H]1CCC[C@]2(C[C@@H](O)/C=N\O)CCS[C@H]2C1**

conformer	shape	energy above the lowest (kcal/mol)
1	C1-O2-C3-C4 157°; C6-C7-C8-C9 -76°; C7-C8-C9-O10 61°; C8-C9-O10-H32 177°; C8-C9-C11-N12 179°; hydrogen bond O10-H···O13 2.07 Å	0.00
2	C1-O2-C3-C4 157°; C6-C7-C8-C9 -75°; C7-C8-C9-O10 56°; C8-C9-O10-H32 73°; C8-C9-C11-N12 -78°; hydrogen bond O10-H···O13 1.96 Å	0.87
3	C1-O2-C3-C4 164°; C6-C7-C8-C9 -80°; C7-C8-C9-O10 60°; C8-C9-O10-H32 177°; C8-C9-C11-N12 179°; hydrogen bond O10-H···O13 2.06 Å	2.09
4	C1-O2-C3-C4 65°; C6-C7-C8-C9 -171°; C7-C8-C9-O10 79°; C8-C9-O10-H32 75°; C8-C9-C11-N12 -79°; hydrogen bond O10-H···O13 1.94 Å	2.31
5	C1-O2-C3-C4 157°; C6-C7-C8-C9 -57°; C7-C8-C9-O10 162°; C8-C9-O10-H32 41°; C8-C9-C11-N12 114°	2.55

**CO[C@H]1CCC[C@]2(C[C@@H](O)/C=N\O)CCS[C@@H]2C1**

conformer	shape	energy above the lowest (kcal/mol)
1	C1-O2-C3-C4 172°; C6-C7-C8-C9 48°; C7-C8-C9-O10 67°; C8-C9-O10-H32 179°; C8-C9-C11-N12 178°; hydrogen bond O10-H···O13 2.09 Å	0.00
2	C1-O2-C3-C4 169°; C6-C7-C8-C9 58°; C7-C8-C9-O10 156°; C8-C9-O10-H32 -180°; C8-C9-C11-N12 178°; hydrogen bond O10-H···O13 2.13 Å	0.91
3	C1-O2-C3-C4 66°; C6-C7-C8-C9 -63°; C7-C8-C9-O10 72°; C8-C9-O10-H32 178°; C8-C9-C11-N12 179°; hydrogen bond O10-H···O13 2.06 Å	2.04
4	C1-O2-C3-C4 80°; C6-C7-C8-C9 46°; C7-C8-C9-O10 51°; C8-C9-O10-H32 77°; C8-C9-C11-N12 -79°; hydrogen bond O10-H···O13 1.95 Å	3.91
5	C1-O2-C3-C4 156°; C6-C7-C8-C9 -173°; C7-C8-C9-O10 82°; C8-C9-O10-H32 74°; C8-C9-C11-N12 -76°; hydrogen bond O10-H···O13 1.96 Å	4.09

**CO[C@H]1CCC[C@]2(CN)CCC[C@H]12**

conformer	shape	energy above the lowest (kcal/mol)
1	C1-O2-C3-C4 70°; C6-C7-C8-N9 167°; C7-C8-N9-H26 53°; O2 on C3 axial; C8 on C7 axial; C10 on C7 equatorial; C12 on C13 axial	0.00
2	C1-O2-C3-C4 77°; C6-C7-C8-N9 67°; C7-C8-N9-H26 79°; O2 on C3 equatorial; C8 on C7 equatorial; C10 on C7 axial; C12 on C13 equatorial	0.30
3	C1-O2-C3-C4 158°; C6-C7-C8-N9 -63°; C7-C8-N9-H26 170°; O2 on C3 axial; C8 on C7 axial; C10 on C7 equatorial; C12 on C13 axial	0.36
4	C1-O2-C3-C4 76°; C6-C7-C8-N9 -62°; C7-C8-N9-H26 80°; O2 on C3 axial; C8 on C7 axial; C10 on C7 equatorial; C12 on C13 axial	1.13
5	C1-O2-C3-C4 158°; C6-C7-C8-N9 51°; C7-C8-N9-H26 45°; O2 on C3 axial; C8 on C7 axial; C10 on C7 equatorial; C12 on C13 axial; hydrogen bond N9-H···O2 2.09 Å	1.70

**CO[C@H]1CCC[C@]2(CN)CCC[C@@H]12**

conformer	shape	energy above the lowest (kcal/mol)
1	C1-O2-C3-C4 78°; C6-C7-C8-N9 -64°; C7-C8-N9-H26 166°; O2 on C3 axial; C8 on C7 axial; C10 on C7 equatorial; C12 on C13 equatorial	0.00
2	C1-O2-C3-C4 80°; C6-C7-C8-N9 -61°; C7-C8-N9-H26 -55°; O2 on C3 axial; C8 on C7 axial; C10 on C7 equatorial; C12 on C13 equatorial	0.24
3	C1-O2-C3-C4 136°; C6-C7-C8-N9 -60°; C7-C8-N9-H26 79°; O2 on C3 axial; C8 on C7 axial; C10 on C7 equatorial; C12 on C13 equatorial	1.08
4	C1-O2-C3-C4 75°; C6-C7-C8-N9 175°; C7-C8-N9-H26 162°; O2 on C3 axial; C8 on C7 axial; C10 on C7 equatorial; C12 on C13 equatorial	1.12
5	C1-O2-C3-C4 77°; C6-C7-C8-N9 46°; C7-C8-N9-H26 70°; O2 on C3 axial; C8 on C7 axial; C10 on C7 equatorial; C12 on C13 equatorial; hydrogen bond N9-H···O2 2.03 Å	2.18